# Calculated effects of one substituent (isolated molecules, 298.15 K, machine-learned potential, ±0.5 kcal/mol)

## Bond dissociation enthalpy

| substituent | molecule | product | bond dissociation enthalpy (kcal/mol) |
| --- | --- | --- | --- |
| methoxycarbonyl | COC(=O)C(O)C(=O)COC(C)=O | COC(=O)[CH]O + CC(=O)OC[C]=O | 69.1 |
| carbamoyl | CC(=O)OCC(=O)C(O)C(N)=O | CC(=O)OC[C]=O + NC(=O)[CH]O | 73.3 |
| H | CC(=O)OCC(=O)CO | CC(=O)OC[C]=O + [CH2]O | 82.5 |
| ethyl | CCC(O)C(=O)COC(C)=O | CC[CH]O + CC(=O)OC[C]=O | 83.0 |
| hydroxy | CC(=O)OCC(=O)C(O)O | CC(=O)OC[C]=O + O[CH]O | 83.4 |
| hydroxymethyl | CC(=O)OCC(=O)C(O)CO | CC(=O)OC[C]=O + O[CH]CO | 83.6 |

## Deprotonation enthalpy

| substituent | molecule | product | deprotonation enthalpy (kcal/mol) |
| --- | --- | --- | --- |
| methylsulfonyl | CS(=O)(=O)CC(N)CS(C)(=O)=O | CS(=O)(=O)[CH-]C(N)CS(C)(=O)=O | 354.1 |
| bromo | CS(=O)(=O)CC(N)CBr | CS(=O)(=O)[CH-]C(N)CBr | 356.7 |
| hydroxymethyl | CS(=O)(=O)CC(N)CCO | CS(=O)(=O)[CH-]C(N)CCO | 358.7 |
| ethynyl | C#CCC(N)CS(C)(=O)=O | C#CCC(N)[CH-]S(C)(=O)=O | 361.6 |
| methylthio | CSCC(N)CS(C)(=O)=O | CSCC(N)[CH-]S(C)(=O)=O | 361.7 |
| tert-butyl | CC(C)(C)CC(N)CS(C)(=O)=O | CC(C)(C)CC(N)[CH-]S(C)(=O)=O | 362.8 |
| isopropyl | CC(C)CC(N)CS(C)(=O)=O | CC(C)CC(N)[CH-]S(C)(=O)=O | 362.9 |
| methyl | CCC(N)CS(C)(=O)=O | CCC(N)[CH-]S(C)(=O)=O | 365.1 |